Isomers of C6H11BrO (computed, isolated molecules, 298.15 K, ±0.8 kJ/mol)

isomer	relative enthalpy (kJ/mol)
O[C@H]1CCCC[C@@H]1Br	0.0
O[C@H]1CCCC[C@H]1Br	2.3